Conformers, computed (gas phase, atoms numbered as in the SMILES, hydrogens last, ±0.1 kcal/mol)

CSc1cccc(NC[N+](=O)[O-])c1:

{"conformer": "1", "shape": "C1-S2-C3-C4 -176°; C6-C7-N8-C9 173°; C7-N8-C9-N10 -64°; N8-C9-N10-O11 -36°", "delta_e_kcal_per_mol": 0.00}
{"conformer": "2", "shape": "C1-S2-C3-C4 1°; C6-C7-N8-C9 -11°; C7-N8-C9-N10 -66°; N8-C9-N10-O11 -30°", "delta_e_kcal_per_mol": 0.40}
{"conformer": "3", "shape": "C1-S2-C3-C4 64°; C6-C7-N8-C9 -166°; C7-N8-C9-N10 65°; N8-C9-N10-O11 -156°", "delta_e_kcal_per_mol": 1.46}
{"conformer": "4", "shape": "C1-S2-C3-C4 -121°; C6-C7-N8-C9 14°; C7-N8-C9-N10 65°; N8-C9-N10-O11 -155°", "delta_e_kcal_per_mol": 1.61}

C[C@H]1CC[C@@H](F)C1:

{"conformer": "1", "shape": "differs in other angles", "delta_e_kcal_per_mol": 0.00}
{"conformer": "2", "shape": "differs in other angles", "delta_e_kcal_per_mol": 1.22}